# Electron affinities of radicals (computed, isolated molecules, 298.15 K, from a machine-learned potential, ±0.02 eV)

radical: anion | electron affinity (eV)
C#CC1CN(C[NH])CCO1: C#CC1CN(C[NH-])CCO1 | 1.296
C#CC1CN(OC([CH2])=O)CCO1: C#CC1CN(OC([CH2-])=O)CCO1 | 1.998
C#CC1CN(C[O])CCO1: C#CC1CN(C[O-])CCO1 | 2.381
[C]#CC1CN(CC)CCO1: [C-]#CC1CN(CC)CCO1 | 3.121
[C]#CC1CN(CN)CCO1: [C-]#CC1CN(CN)CCO1 | 3.205
[C]#CC1CN(Cc2ccccc2)CCO1: [C-]#CC1CN(Cc2ccccc2)CCO1 | 3.208
[C]#CC1CN(CO)CCO1: [C-]#CC1CN(CO)CCO1 | 3.234
[C]#CC1CN(F)CCO1: [C-]#CC1CN(F)CCO1 | 3.364
[C]#CC1CN(OC(C)=O)CCO1: [C-]#CC1CN(OC(C)=O)CCO1 | 3.483